Computed positions (Å), relaxed molecules. Atoms in the order of the SMILES, hydrogens last

## C=C[C@@H](CC(C)=O)S/C=C\P(C)C

atom x y z
C1 -3.730 0.243 1.143
C2 -2.886 -0.758 1.398
C3 -1.906 -1.336 0.430
C4 -2.032 -0.852 -1.006
C5 -1.150 -1.686 -1.923
C6 -0.201 -0.950 -2.820
O7 -1.227 -2.895 -1.902
S8 -0.193 -1.074 1.038
C9 -0.139 0.674 1.052
C10 0.957 1.367 0.704
P11 2.453 0.631 -0.009
C12 3.487 2.148 -0.097
C13 3.214 -0.157 1.469
H14 -3.778 0.720 0.174
H15 -4.403 0.605 1.906
H16 -2.865 -1.199 2.388
H17 -1.987 -2.424 0.432
H18 -1.783 0.207 -1.082
H19 -3.064 -0.986 -1.342
H20 -0.729 -0.171 -3.373
H21 0.549 -0.457 -2.195
H22 0.285 -1.639 -3.504
H23 -1.029 1.171 1.423
H24 0.925 2.447 0.818
H25 4.492 1.877 -0.419
H26 3.549 2.662 0.862
H27 3.071 2.827 -0.840
H28 3.275 0.532 2.311
H29 2.628 -1.028 1.759
H30 4.215 -0.498 1.206

## c1csc([C@@H]2CN=NN2)c1

atom x y z
C1 -2.214 1.579 0.106
C2 -2.715 0.345 -0.191
S3 -1.483 -0.842 -0.272
C4 -0.260 0.314 0.099
C5 1.188 -0.056 0.197
C6 1.753 -0.791 -1.022
N7 1.691 -2.221 -0.642
N8 1.520 -2.319 0.586
N9 1.475 -1.079 1.211
C10 -0.802 1.558 0.274
H11 -2.824 2.463 0.205
H12 -3.741 0.067 -0.363
H13 1.756 0.845 0.415
H14 1.193 -0.628 -1.938
H15 2.802 -0.545 -1.191
H16 0.863 -1.117 2.012
H17 -0.205 2.426 0.515